## Conformers, calculated (gas phase, atoms numbered as in the SMILES, hydrogens last, ±0.1 kcal/mol)

### O=C(c1ccc(C(F)(F)F)cc1)C1CC1

conformer: shape | ΔE (kcal/mol)
1: O1-C2-C3-C4 -161°; C5-C6-C7-F8 129°; O1-C2-C13-C14 -28° | 0.00
2: O1-C2-C3-C4 160°; C5-C6-C7-F8 23°; O1-C2-C13-C14 -41° | 0.01

### C#CCC1=C[C@@H]2CC[C@H]1C2

1: C2-C3-C4-C5 -5° | 0.00
2: C2-C3-C4-C5 115° | 0.31
3: C2-C3-C4-C5 -129° | 0.35

### C1=C([C@@H]2CO2)[C@@H]2CC[C@H]1C2

1: C1-C2-C3-C4 72° | 0.00
2: C1-C2-C3-C4 -23° | 0.67

### C1=C(c2ccco2)[C@@H]2CC[C@H]1C2

1: C1-C2-C3-C4 -176° | 0.00
2: C1-C2-C3-C4 5° | 1.33

### C=CC1=C[C@@H]2CC[C@H]1C2

1: C1-C2-C3-C4 173° | 0.00
2: C1-C2-C3-C4 -33° | 2.83

### C=CCC1=C[C@@H]2CC[C@H]1C2

1: C1-C2-C3-C4 -116°; C2-C3-C4-C5 -120° | 0.00
2: C1-C2-C3-C4 -116°; C2-C3-C4-C5 2° | 0.15
3: C1-C2-C3-C4 118°; C2-C3-C4-C5 -11° | 0.16
4: C1-C2-C3-C4 11°; C2-C3-C4-C5 -119° | 0.16
5: C1-C2-C3-C4 -24°; C2-C3-C4-C5 93° | 1.53